Bond dissociation enthalpy by substituent, calculated (isolated molecules, 298.15 K, ±0.5 kcal/mol)

substituent: molecule, product, bond dissociation enthalpy (kcal/mol)
bromo: NC(CBr)C[N+](=O)[O-], N[CH]CBr + [CH2][N+](=O)[O-], 77.5
nitro: NC(C[N+](=O)[O-])C[N+](=O)[O-], N[CH]C[N+](=O)[O-] + [CH2][N+](=O)[O-], 78.8
methylsulfonyl: CS(=O)(=O)CC(N)C[N+](=O)[O-], CS(=O)(=O)C[CH]N + [CH2][N+](=O)[O-], 78.9
chloro: NC(CCl)C[N+](=O)[O-], N[CH]CCl + [CH2][N+](=O)[O-], 80.6
acetoxy: CC(=O)OCC(N)C[N+](=O)[O-], CC(=O)OC[CH]N + [CH2][N+](=O)[O-], 80.6
trifluoromethyl: NC(C[N+](=O)[O-])CC(F)(F)F, N[CH]CC(F)(F)F + [CH2][N+](=O)[O-], 81.4
methylthio: CSCC(N)C[N+](=O)[O-], CSC[CH]N + [CH2][N+](=O)[O-], 81.9
fluoro: NC(CF)C[N+](=O)[O-], N[CH]CF + [CH2][N+](=O)[O-], 82.1
mercapto: NC(CS)C[N+](=O)[O-], N[CH]CS + [CH2][N+](=O)[O-], 82.2
tert-butyl: CC(C)(C)CC(N)C[N+](=O)[O-], CC(C)(C)C[CH]N + [CH2][N+](=O)[O-], 82.6
dimethylamino: CN(C)CC(N)C[N+](=O)[O-], CN(C)C[CH]N + [CH2][N+](=O)[O-], 82.8
cyano: N#CCC(N)C[N+](=O)[O-], N#CC[CH]N + [CH2][N+](=O)[O-], 82.8
formyl: NC(CC=O)C[N+](=O)[O-], N[CH]CC=O + [CH2][N+](=O)[O-], 83.1
carboxy: NC(CC(=O)O)C[N+](=O)[O-], N[CH]CC(=O)O + [CH2][N+](=O)[O-], 83.3
vinyl: C=CCC(N)C[N+](=O)[O-], C=CC[CH]N + [CH2][N+](=O)[O-], 83.4
hydroxymethyl: NC(CCO)C[N+](=O)[O-], N[CH]CCO + [CH2][N+](=O)[O-], 83.5
acetamido: CC(=O)NCC(N)C[N+](=O)[O-], CC(=O)NC[CH]N + [CH2][N+](=O)[O-], 83.7
H: CC(N)C[N+](=O)[O-], C[CH]N + [CH2][N+](=O)[O-], 83.7
methoxycarbonyl: COC(=O)CC(N)C[N+](=O)[O-], COC(=O)C[CH]N + [CH2][N+](=O)[O-], 83.7
cyclopropyl: NC(CC1CC1)C[N+](=O)[O-], N[CH]CC1CC1 + [CH2][N+](=O)[O-], 83.9
benzyl: NC(CCc1ccccc1)C[N+](=O)[O-], N[CH]CCc1ccccc1 + [CH2][N+](=O)[O-], 84.0
isopropyl: CC(C)CC(N)C[N+](=O)[O-], CC(C)C[CH]N + [CH2][N+](=O)[O-], 84.0
ethynyl: C#CCC(N)C[N+](=O)[O-], C#CC[CH]N + [CH2][N+](=O)[O-], 84.0
acetyl: CC(=O)CC(N)C[N+](=O)[O-], CC(=O)C[CH]N + [CH2][N+](=O)[O-], 84.0
carbamoyl: NC(=O)CC(N)C[N+](=O)[O-], N[CH]CC(N)=O + [CH2][N+](=O)[O-], 84.1
amino: NCC(N)C[N+](=O)[O-], N[CH]CN + [CH2][N+](=O)[O-], 84.1
phenyl: NC(Cc1ccccc1)C[N+](=O)[O-], N[CH]Cc1ccccc1 + [CH2][N+](=O)[O-], 84.3
methoxy: COCC(N)C[N+](=O)[O-], COC[CH]N + [CH2][N+](=O)[O-], 84.3
ethyl: CCCC(N)C[N+](=O)[O-], CCC[CH]N + [CH2][N+](=O)[O-], 84.4
methyl: CCC(N)C[N+](=O)[O-], CC[CH]N + [CH2][N+](=O)[O-], 84.5
hydroxy: NC(CO)C[N+](=O)[O-], N[CH]CO + [CH2][N+](=O)[O-], 84.9
aminomethyl: NCCC(N)C[N+](=O)[O-], N[CH]CCN + [CH2][N+](=O)[O-], 85.2

formyl: [N-]=[N+]=NC(=O)CCCCC=O, [N-]=[N+]=NC(=O)CCC[CH]C=O + [H], 90.9
dimethylamino: CN(C)CCCCC(=O)N=[N+]=[N-], CN(C)[CH]CCCC(=O)N=[N+]=[N-] + [H], 93.5
cyano: N#CCCCCC(=O)N=[N+]=[N-], N#C[CH]CCCC(=O)N=[N+]=[N-] + [H], 93.6
methoxycarbonyl: COC(=O)CCCCC(=O)N=[N+]=[N-], COC(=O)[CH]CCCC(=O)N=[N+]=[N-] + [H], 94.3
carbamoyl: [N-]=[N+]=NC(=O)CCCCC(N)=O, [N-]=[N+]=NC(=O)CCC[CH]C(N)=O + [H], 95.9
methoxy: COCCCCC(=O)N=[N+]=[N-], CO[CH]CCCC(=O)N=[N+]=[N-] + [H], 96.2
H: CCCCC(=O)N=[N+]=[N-], [CH2]CCCC(=O)N=[N+]=[N-] + [H], 101.6
trifluoromethyl: [N-]=[N+]=NC(=O)CCCCC(F)(F)F, [N-]=[N+]=NC(=O)CCC[CH]C(F)(F)F + [H], 102.4